A relaxed molecule, calculated positions (bohr). Atoms in the order of the SMILES, hydrogens last

30
C8H18BNO2
C 2.083 -5.139 1.967
N 3.034 -2.595 2.358
C 5.675 -2.462 1.634
C 1.519 -0.614 1.156
C -1.002 -0.265 2.504
C -2.421 2.015 1.454
C -2.851 1.808 -1.398
B -4.321 4.115 -2.588
O -4.766 4.113 -5.123
O -5.182 6.143 -1.233
C -0.323 1.368 -2.756
C 1.076 -0.915 -1.688
H 3.181 -6.442 3.122
H 0.119 -5.276 2.559
H 2.223 -5.774 -0.007
H 6.764 -3.762 2.805
H 6.018 -2.968 -0.354
H 6.385 -0.557 1.953
H 2.596 1.134 1.433
H -2.175 -1.946 2.242
H -0.660 -0.062 4.526
H -4.224 2.214 2.445
H -1.317 3.724 1.859
H -4.015 0.123 -1.742
H -5.664 5.597 -5.649
H -4.791 6.021 0.531
H -0.646 1.136 -4.777
H 0.865 3.050 -2.534
H -0.055 -2.612 -2.031
H 2.871 -1.170 -2.674

Bonds of each atom but hydrogen, with their lengths:
C1: N2 2.744, H13 2.059, H14 2.056, H15 2.078
N2: C1 2.744, C3 2.742, C4 2.768
C3: N2 2.742, H16 2.061, H17 2.080, H18 2.058
C4: N2 2.768, C5 2.880, C12 2.894, H19 2.072
C5: C4 2.880, C6 2.883, H20 2.066, H21 2.061
C6: C5 2.883, C7 2.892, H22 2.067, H23 2.074
C7: C6 2.892, B8 2.983, C11 2.903, H24 2.077
B8: C7 2.983, O9 2.574, O10 2.587
O9: B8 2.574, H25 1.813
O10: B8 2.587, H26 1.811
C11: C7 2.903, C12 2.883, H27 2.060, H28 2.071
C12: C4 2.894, C11 2.883, H29 2.068, H30 2.064

C7 [C@@H]: H24, B8, C11 clockwise seen from C6

SMILES: CN(C)[C@@H]1CC[C@@H](B(O)O)CC1